Computed electron affinities of radicals (gas phase, 298.15 K, from a machine-learned potential, ±0.02 eV)

| radical | anion | electron affinity (eV) |
| --- | --- | --- |
| O=C1[N]C(=O)C(Oc2ccccc2)N1 | O=C1[N-]C(=O)C(Oc2ccccc2)N1 | 4.326 |
| O=C1N[C](Oc2ccccc2)C(=O)N1 | O=c1[nH]c(=O)[c-](Oc2ccccc2)[nH]1 | 1.919 |
| O=C1[N]C(Oc2ccccc2)C(=O)N1 | O=C1[N-]C(Oc2ccccc2)C(=O)N1 | 3.756 |
| [C]#Cc1cccc(C=CCC#N)c1 | [C-]#Cc1cccc(C=CCC#N)c1 | 3.382 |
| C#Cc1cccc(C=C[CH]C#N)c1 | C#Cc1cccc(C=C[CH-]C#N)c1 | 2.143 |
| CC[CH]C(=O)OCC(=O)O | CC[CH-]C(=O)OCC(=O)O | 2.592 |
| CCCC(=O)O[CH]C(=O)O | CCCC(=O)O[CH-]C(=O)O | 1.875 |
| CCCC(=O)OCC([O])=O | CCCC(=O)OCC(=O)[O-] | 3.851 |